Distorted molecules, computed positions (Å) and forces (kcal/mol/Å, ±0.2). Atoms in the order of the SMILES, hydrogens last

CC(=O)[C@@H](O)/C=C\C(=O)[Si](C)(C)C:

Energy above the relaxed shape: 37.8 kcal/mol

atom x y z Fx Fy Fz
C1 -0.654 -2.761 -2.039 -23.9 -3.2 3.3
C2 -2.109 -2.343 -1.760 22.9 -82.6 -39.9
O3 -3.029 -3.051 -2.162 9.0 15.1 7.2
C4 -2.396 -1.134 -1.015 -45.2 -83.2 127.4
O5 -3.760 -1.042 -0.827 2.5 65.0 33.4
C6 -1.781 -1.214 0.448 21.6 21.4 -67.3
C7 -0.610 -0.598 0.769 -45.0 -57.7 107.4
C8 0.265 0.267 0.049 0.5 -7.3 -4.8
O9 0.258 0.190 -1.164 6.8 9.4 -40.8
Si10 1.436 1.468 0.883 9.3 14.0 -45.7
C11 1.321 1.372 2.629 -34.5 15.8 113.4
C12 0.848 3.135 0.336 18.4 -1.3 -77.1
C13 3.150 1.083 0.262 -27.3 9.2 -13.6
H14 -0.153 -1.880 -2.372 14.5 13.6 -8.4
H15 -0.196 -3.014 -1.077 -0.1 -5.1 -5.9
H16 -0.579 -3.576 -2.796 -6.0 14.6 19.3
H17 -1.997 -0.400 -1.501 51.8 111.9 -64.0
H18 -4.167 -1.713 -1.303 -25.0 -48.4 -34.7
H19 -2.385 -1.807 1.117 3.9 1.2 5.1
H20 -0.380 -0.815 1.895 -0.3 18.3 -45.7
H21 1.921 2.160 3.161 -5.0 -12.0 -16.4
H22 1.635 0.440 3.130 -3.1 4.3 -10.1
H23 0.253 1.606 3.085 42.2 -13.5 -28.1
H24 0.840 3.172 -0.859 4.7 -3.2 55.7
H25 1.512 3.923 0.660 2.7 6.2 3.0
H26 -0.153 3.373 0.587 -22.3 3.6 13.5
H27 3.511 0.151 0.585 9.0 -29.7 14.6
H28 3.162 1.047 -0.820 -0.6 4.8 -6.5
H29 3.815 1.832 0.605 18.4 18.9 5.7

COc1ccc(-c2cccc(CC#N)c2)cc1:

Energy above the relaxed shape: 15.5 kcal/mol

atom x y z Fx Fy Fz
C1 -4.875 -2.635 0.711 -0.9 -0.5 0.4
O2 -3.571 -3.059 0.366 -1.2 1.0 0.5
C3 -2.597 -2.113 0.368 7.5 8.6 0.2
C4 -2.795 -0.777 0.702 17.8 51.5 6.9
C5 -1.740 0.232 0.693 39.7 -246.8 -57.9
C6 -0.443 -0.310 0.297 -32.8 41.6 16.3
C7 0.686 0.640 0.252 4.4 -3.0 -1.4
C8 0.835 1.627 1.232 0.6 0.7 -0.1
C9 1.900 2.514 1.182 -0.9 -0.3 0.2
C10 2.837 2.438 0.155 0.0 -0.2 -0.3
C11 2.701 1.465 -0.828 0.0 0.3 0.2
C12 3.659 1.356 -1.996 0.1 -0.2 0.5
C13 4.859 2.176 -1.849 0.3 0.3 -0.1
N14 5.800 2.837 -1.726 -0.1 -0.2 0.0
C15 1.631 0.575 -0.771 1.3 0.6 -0.5
C16 -0.266 -1.660 -0.032 -8.6 6.1 3.0
C17 -1.322 -2.552 0.004 -0.3 -0.8 -0.3
H18 -5.234 -1.866 0.025 0.1 -0.2 0.1
H19 -5.506 -3.514 0.631 0.3 0.2 0.0
H20 -4.909 -2.254 1.733 0.2 0.0 -0.5
H21 -3.770 -0.409 0.983 -3.9 -4.3 -0.2
H22 -1.890 1.149 0.903 -24.0 143.7 32.7
H23 0.126 1.679 2.047 0.2 -0.1 0.3
H24 2.012 3.265 1.952 0.1 0.0 -0.1
H25 3.668 3.128 0.125 0.2 0.2 0.0
H26 3.160 1.657 -2.917 -0.2 0.1 -0.5
H27 3.971 0.320 -2.128 0.1 -0.2 0.0
H28 1.516 -0.170 -1.549 0.0 -0.1 0.0
H29 0.720 -2.019 -0.298 -0.2 1.7 0.4
H30 -1.184 -3.595 -0.240 0.0 0.1 0.0

CC(C)(C)C/C=C\CC(=O)N=[N+]=[N-]:

Energy above the relaxed shape: 8.4 kcal/mol

atom x y z Fx Fy Fz
C1 -0.536 -2.408 1.555 0.4 0.4 -0.4
C2 -0.449 -1.558 0.290 -1.8 2.6 0.2
C3 0.968 -1.009 0.145 -0.2 -0.9 -0.3
C4 -0.789 -2.422 -0.921 -84.7 110.3 4.7
C5 -1.457 -0.397 0.425 0.3 0.2 0.1
C6 -1.562 0.473 -0.790 -0.1 0.1 -0.3
C7 -0.988 1.664 -0.981 -0.2 -0.4 0.7
C8 -0.125 2.384 0.004 0.6 0.2 -0.9
C9 1.289 2.560 -0.491 -0.7 0.0 0.8
O10 1.703 2.251 -1.578 0.2 -0.1 -0.6
N11 2.099 3.167 0.517 0.8 0.1 -0.3
N12 3.276 3.333 0.125 -0.8 0.0 0.4
N13 4.349 3.518 -0.146 0.1 -0.1 0.0
H14 -0.313 -1.812 2.442 0.1 -0.1 -0.1
H15 0.179 -3.230 1.515 0.2 -0.5 0.3
H16 -1.534 -2.831 1.674 -0.5 -0.2 0.1
H17 1.245 -0.409 1.015 0.1 0.1 0.4
H18 1.065 -0.390 -0.747 0.0 0.2 -0.2
H19 1.685 -1.829 0.066 0.0 0.3 0.1
H20 -0.676 -1.863 -1.850 -1.8 1.6 0.5
H21 -0.205 -3.182 -0.964 89.7 -115.9 -5.7
H22 -1.815 -2.788 -0.863 -1.8 1.9 0.0
H23 -1.184 0.191 1.303 -0.1 0.2 0.4
H24 -2.440 -0.828 0.632 0.1 0.0 0.0
H25 -2.154 0.079 -1.609 0.2 0.0 0.3
H26 -1.133 2.163 -1.931 0.0 0.1 -0.3
H27 -0.074 1.883 0.968 0.0 -0.2 0.2
H28 -0.507 3.389 0.204 -0.1 0.1 0.1

C=C[C@@H](Cc1ccccc1)O/C=C/c1cccs1:

Energy above the relaxed shape: 203.6 kcal/mol

atom x y z Fx Fy Fz
C1 1.307 1.418 1.836 -8.2 -47.0 -86.9
C2 1.095 0.677 0.742 79.1 56.6 -62.3
C3 0.239 -0.518 0.537 106.0 -10.4 10.9
C4 1.233 -1.713 0.316 2.7 -24.5 181.2
C5 2.133 -1.788 -0.732 100.9 46.0 -44.1
C6 3.587 -1.431 -0.656 -127.2 -20.1 185.7
C7 4.372 -1.519 -1.637 144.6 39.1 -120.3
C8 3.958 -1.705 -2.967 -158.9 -44.5 34.8
C9 2.550 -2.064 -3.219 146.2 39.3 323.0
C10 1.635 -2.002 -1.927 163.7 1.5 -131.7
O11 -0.572 -0.775 1.666 178.8 -88.0 -34.7
C12 -1.624 -0.208 1.547 -283.4 103.2 41.2
C13 -2.137 0.859 0.805 138.0 -92.2 16.8
C14 -3.333 1.453 0.943 -125.3 55.7 9.9
C15 -3.804 2.609 0.316 67.3 -21.2 -14.8
C16 -5.142 2.920 0.626 127.6 166.7 -153.1
C17 -5.664 2.042 1.267 -283.2 -67.4 171.9
S18 -4.796 0.896 1.908 98.2 -95.3 23.3
H19 1.851 2.264 1.967 40.4 45.1 -0.2
H20 0.670 1.105 2.503 -69.9 -21.5 107.1
H21 1.819 0.965 -0.170 -44.5 -22.4 37.5
H22 -0.235 -0.449 -0.406 -33.8 3.2 -14.4
H23 2.046 -1.868 1.336 -64.4 18.4 -50.6
H24 0.616 -2.594 0.400 -5.7 -10.4 -4.5
H25 3.976 -1.294 0.437 -15.9 1.7 -49.6
H26 5.443 -1.110 -1.528 -35.4 -25.8 0.5
H27 4.508 -1.561 -3.779 64.1 11.2 -69.0
H28 2.111 -1.999 -4.006 -108.4 3.3 -221.1
H29 0.771 -2.378 -2.111 -136.1 -40.6 -17.1
H30 -2.378 -0.632 2.292 17.6 13.3 -17.1
H31 -1.343 1.218 0.175 -11.0 23.9 -14.8
H32 -3.116 3.110 -0.407 -21.1 -3.4 17.6
H33 -5.520 3.821 0.282 -25.5 30.2 -11.5
H34 -6.846 2.264 1.839 82.7 -23.7 -43.7

C=C[C@@H](F)OC(=O)CC(F)F:

Energy above the relaxed shape: 103.1 kcal/mol

atom x y z Fx Fy Fz
C1 -1.661 -1.631 -2.565 29.9 -250.8 -164.5
C2 -1.507 -0.559 -2.041 -217.0 205.9 65.7
C3 -0.483 0.200 -1.620 185.0 54.5 13.5
F4 -0.350 1.551 -2.135 -15.0 -54.2 0.0
O5 -0.492 0.377 -0.272 -12.7 -3.8 60.5
C6 0.692 0.448 0.433 2.8 40.1 -19.8
O7 1.773 0.472 -0.123 -26.6 -13.8 25.3
C8 0.429 0.793 1.933 14.3 -65.3 -20.9
C9 1.723 0.264 2.697 -153.9 285.1 46.0
F10 1.466 0.807 4.098 4.8 3.5 -25.4
F11 1.657 -0.870 2.901 29.4 -277.5 10.5
H12 -2.589 -2.150 -3.039 37.6 30.1 34.8
H13 -0.652 -2.131 -2.936 -45.9 9.0 21.2
H14 -2.601 0.035 -1.880 62.7 -29.1 -1.3
H15 0.470 -0.398 -1.828 -14.6 31.2 -8.0
H16 0.222 1.841 2.015 7.1 12.3 2.0
H17 -0.471 0.229 2.311 23.0 12.3 -8.9
H18 2.475 0.904 2.503 89.3 10.8 -30.6

COCOC(C)=O:

Energy above the relaxed shape: 7.7 kcal/mol

atom x y z Fx Fy Fz
C1 0.309 -2.042 -1.475 40.5 30.2 41.1
O2 -0.887 -1.268 -1.389 -9.1 -56.5 -16.9
C3 -0.737 0.001 -1.062 60.0 41.3 -2.8
O4 -0.313 0.053 0.338 -11.4 -3.7 -7.6
C5 -0.120 1.288 0.779 18.4 18.2 10.5
C6 0.278 1.306 2.230 8.3 -2.4 24.3
O7 -0.190 2.272 0.082 -6.0 -1.7 -0.7
H8 0.084 -3.043 -1.799 -7.2 -1.9 -1.3
H9 1.032 -1.553 -2.185 -15.4 -10.1 12.4
H10 0.837 -2.073 -0.417 -24.4 -1.4 -48.0
H11 0.091 0.524 -1.659 -24.2 -14.1 16.1
H12 -1.650 0.540 -1.174 -15.2 5.4 -0.1
H13 -0.526 0.841 2.839 14.3 3.5 -8.2
H14 1.232 0.745 2.390 -20.9 4.0 -5.5
H15 0.466 2.324 2.619 -7.6 -10.9 -13.3